Enthalpies of isomers of C8H10F3N3O4 (calculated, isolated molecules, 298.15 K, machine-learned potential, ±1.2 kJ/mol)

{"isomer": "CO[C@H]([C@H](C(=O)O)c1nnc(CN)o1)C(F)(F)F", "delta_h_relative_to_the_lowest_isomer_listed_kj_per_mol": 0}
{"isomer": "CO[C@H]([C@@H](C(=O)O)c1nnc(CN)o1)C(F)(F)F", "delta_h_relative_to_the_lowest_isomer_listed_kj_per_mol": 1}